Conformers of C[S@](=O)/C=C/[C@@H]1CO1, calculated (isolated molecules, atoms numbered as in the SMILES, hydrogens last, machine-learned potential, ±0.004 eV)

| conformer | shape | energy above the lowest (eV) |
| --- | --- | --- |
| 1 | C1-S2-C4-C5 119°; C4-C5-C6-C7 71° | 0.000 |
| 2 | C1-S2-C4-C5 -124°; C4-C5-C6-C7 67° | 0.083 |
| 3 | C1-S2-C4-C5 119°; C4-C5-C6-C7 -37° | 0.124 |
| 4 | C1-S2-C4-C5 -118°; C4-C5-C6-C7 -36° | 0.181 |